Hydration of the carbonyl group with O by substituent, computed (gas phase, 298.15 K, machine-learned potential, ±3 kJ/mol)

| substituent | molecule | product | reaction enthalpy (kJ/mol) |
| --- | --- | --- | --- |
| cyano | N#Cc1cccc(C(=O)C[N+](=O)[O-])c1 | N#Cc1cccc(C(O)(O)C[N+](=O)[O-])c1 | -40.4 |
| nitro | O=C(C[N+](=O)[O-])c1cccc([N+](=O)[O-])c1 | O=[N+]([O-])CC(O)(O)c1cccc([N+](=O)[O-])c1 | -39.1 |
| trifluoromethyl | O=C(C[N+](=O)[O-])c1cccc(C(F)(F)F)c1 | O=[N+]([O-])CC(O)(O)c1cccc(C(F)(F)F)c1 | -38.7 |
| bromo | O=C(C[N+](=O)[O-])c1cccc(Br)c1 | O=[N+]([O-])CC(O)(O)c1cccc(Br)c1 | -37.9 |
| chloro | O=C(C[N+](=O)[O-])c1cccc(Cl)c1 | O=[N+]([O-])CC(O)(O)c1cccc(Cl)c1 | -37.8 |
| fluoro | O=C(C[N+](=O)[O-])c1cccc(F)c1 | O=[N+]([O-])CC(O)(O)c1cccc(F)c1 | -37.7 |
| acetoxy | CC(=O)Oc1cccc(C(=O)C[N+](=O)[O-])c1 | CC(=O)Oc1cccc(C(O)(O)C[N+](=O)[O-])c1 | -37.0 |
| methylsulfonyl | CS(=O)(=O)c1cccc(C(=O)C[N+](=O)[O-])c1 | CS(=O)(=O)c1cccc(C(O)(O)C[N+](=O)[O-])c1 | -36.5 |
| ethynyl | C#Cc1cccc(C(=O)C[N+](=O)[O-])c1 | C#Cc1cccc(C(O)(O)C[N+](=O)[O-])c1 | -36.4 |
| mercapto | O=C(C[N+](=O)[O-])c1cccc(S)c1 | O=[N+]([O-])CC(O)(O)c1cccc(S)c1 | -36.0 |
| carboxy | O=C(O)c1cccc(C(=O)C[N+](=O)[O-])c1 | O=C(O)c1cccc(C(O)(O)C[N+](=O)[O-])c1 | -35.4 |
| H | O=C(C[N+](=O)[O-])c1ccccc1 | O=[N+]([O-])CC(O)(O)c1ccccc1 | -35.1 |
| vinyl | C=Cc1cccc(C(=O)C[N+](=O)[O-])c1 | C=Cc1cccc(C(O)(O)C[N+](=O)[O-])c1 | -34.7 |
| methylthio | CSc1cccc(C(=O)C[N+](=O)[O-])c1 | CSc1cccc(C(O)(O)C[N+](=O)[O-])c1 | -34.5 |
| methoxycarbonyl | COC(=O)c1cccc(C(=O)C[N+](=O)[O-])c1 | COC(=O)c1cccc(C(O)(O)C[N+](=O)[O-])c1 | -34.2 |
| hydroxy | O=C(C[N+](=O)[O-])c1cccc(O)c1 | O=[N+]([O-])CC(O)(O)c1cccc(O)c1 | -34.1 |
| methyl | Cc1cccc(C(=O)C[N+](=O)[O-])c1 | Cc1cccc(C(O)(O)C[N+](=O)[O-])c1 | -33.9 |
| ethyl | CCc1cccc(C(=O)C[N+](=O)[O-])c1 | CCc1cccc(C(O)(O)C[N+](=O)[O-])c1 | -33.9 |
| phenyl | O=C(C[N+](=O)[O-])c1cccc(-c2ccccc2)c1 | O=[N+]([O-])CC(O)(O)c1cccc(-c2ccccc2)c1 | -33.8 |
| cyclopropyl | O=C(C[N+](=O)[O-])c1cccc(C2CC2)c1 | O=[N+]([O-])CC(O)(O)c1cccc(C2CC2)c1 | -33.8 |
| isopropyl | CC(C)c1cccc(C(=O)C[N+](=O)[O-])c1 | CC(C)c1cccc(C(O)(O)C[N+](=O)[O-])c1 | -33.5 |
| amino | Nc1cccc(C(=O)C[N+](=O)[O-])c1 | Nc1cccc(C(O)(O)C[N+](=O)[O-])c1 | -33.2 |
| tert-butyl | CC(C)(C)c1cccc(C(=O)C[N+](=O)[O-])c1 | CC(C)(C)c1cccc(C(O)(O)C[N+](=O)[O-])c1 | -33.1 |
| methoxy | COc1cccc(C(=O)C[N+](=O)[O-])c1 | COc1cccc(C(O)(O)C[N+](=O)[O-])c1 | -32.6 |
| carbamoyl | NC(=O)c1cccc(C(=O)C[N+](=O)[O-])c1 | NC(=O)c1cccc(C(O)(O)C[N+](=O)[O-])c1 | -32.4 |
| acetamido | CC(=O)Nc1cccc(C(=O)C[N+](=O)[O-])c1 | CC(=O)Nc1cccc(C(O)(O)C[N+](=O)[O-])c1 | -32.4 |
| hydroxymethyl | O=C(C[N+](=O)[O-])c1cccc(CO)c1 | O=[N+]([O-])CC(O)(O)c1cccc(CO)c1 | -31.7 |
| dimethylamino | CN(C)c1cccc(C(=O)C[N+](=O)[O-])c1 | CN(C)c1cccc(C(O)(O)C[N+](=O)[O-])c1 | -31.7 |
| aminomethyl | NCc1cccc(C(=O)C[N+](=O)[O-])c1 | NCc1cccc(C(O)(O)C[N+](=O)[O-])c1 | -31.6 |